**Tautomeric equilibria (calculated, gas phase, 298.15 K, ±0.02 eV)**

tautomer A,tautomer B,ΔH (A to B) (eV),ΔG (A to B) (eV),B at equilibrium (%)
C=C(O)Oc1ccc(C(C)C)cc1,CC(=O)Oc1ccc(C(C)C)cc1,-1.050,-1.069,>99
CC(=O)Oc1ccc(C(=N)O)cc1,CC(=O)Oc1ccc(C(N)=O)cc1,-0.497,-0.508,>99
C=C(O)Oc1ccc(C(=N)O)cc1,CC(=O)Oc1ccc(C(N)=O)cc1,-1.563,-1.589,>99
C=C(O)Oc1ccc(C(N)=O)cc1,CC(=O)Oc1ccc(C(N)=O)cc1,-1.070,-1.086,>99
C=C(O)Oc1ccc(C=C(O)O)cc1,CC(=O)Oc1ccc(CC(=O)O)cc1,-1.975,-2.002,>99
CC(=O)Oc1ccc(C=C(O)O)cc1,CC(=O)Oc1ccc(CC(=O)O)cc1,-0.912,-0.919,>99
C=C(O)Oc1ccc(CC(=O)O)cc1,CC(=O)Oc1ccc(CC(=O)O)cc1,-1.056,-1.074,>99
C=C(O)Oc1ccc(CCl)cc1,CC(=O)Oc1ccc(CCl)cc1,-1.061,-1.077,>99
C=C(O)Oc1ccc(CN)cc1,CC(=O)Oc1ccc(CN)cc1,-1.052,-1.072,>99
C=C(O)Oc1ccc(CO)cc1,CC(=O)Oc1ccc(CO)cc1,-1.057,-1.078,>99
C=C(O)Oc1ccc(Cc2ccccc2)cc1,CC(=O)Oc1ccc(Cc2ccccc2)cc1,-1.051,-1.068,>99
C=C(O)Oc1ccc(Cl)cc1,CC(=O)Oc1ccc(Cl)cc1,-1.053,-1.075,>99
C=C(O)Oc1ccc(S(C)(=O)=O)cc1,CC(=O)Oc1ccc(S(C)(=O)=O)cc1,-1.079,-1.095,>99
C=C(O)Oc1ccc(S)cc1,CC(=O)Oc1ccc(S)cc1,-1.054,-1.078,>99
CC(=O)OC1=CCC(=S)C=C1,CC(=O)Oc1ccc(S)cc1,-1.091,-1.114,>99
C=C(O)OC1=CCC(=S)C=C1,CC(=O)Oc1ccc(S)cc1,-2.117,-2.163,>99
C=C(O)c1ccc(-c2ccc(F)cc2)cc1,CC(=O)c1ccc(-c2ccc(F)cc2)cc1,-0.532,-0.546,>99
C=C(O)c1ccc(C(=O)O)cc1,CC(=O)c1ccc(C(=O)O)cc1,-0.500,-0.515,>99